# Calculated proton affinities (gas phase, 298.15 K, ±0.02 eV)

## 2-hydroperoxypyridine, OOc1ccccn1

{"ion_formed": "O[OH+]c1ccccn1", "atom": "O", "proton_affinity_ev": 7.507}

## C#Cc1ccc2nc(O)[nH]c2c1

{"ion_formed": "C#Cc1ccc2[nH+]c(O)[nH]c2c1", "atom": "N", "proton_affinity_ev": 9.551}
{"ion_formed": "C#Cc1ccc2nc([OH2+])[nH]c2c1", "atom": "O", "proton_affinity_ev": 6.996}

## CCC(=O)C=CCC(C)(C)C

{"ion_formed": "CCC(=[OH+])C=CCC(C)(C)C", "atom": "O", "proton_affinity_ev": 9.096}

## CC(=O)NC1CCN(C(C)C)CC1

{"ion_formed": "CC(=O)NC1CC[NH+](C(C)C)CC1", "atom": "N", "proton_affinity_ev": 10.495}